Tautomeric equilibria, calculated (gas phase, 298.15 K, from a machine-learned potential, ±1.9 kJ/mol)

| tautomer A | tautomer B | ΔH (A to B) (kJ/mol) | ΔG (A to B) (kJ/mol) | B at equilibrium (%) |
| --- | --- | --- | --- | --- |
| NCC(=S)CC1CCC1 | NC=C(S)CC1CCC1 | -18 | -20 | >99 |
| NCC(=S)CC1CCC1 | NCC(S)=CC1CCC1 | 1 | 1 | 38 |
| NCC(=S)CC1CCC1 | N=CC(S)CC1CCC1 | -11 | -11 | 99 |
| NCC(=S)Cc1ccco1 | NCC(S)=Cc1ccco1 | -21 | -19 | >99 |
| NCC(=S)Cc1ccco1 | NC=C(S)Cc1ccco1 | -28 | -28 | >99 |
| NCC(=S)Cc1ccco1 | N=CC(S)Cc1ccco1 | -21 | -20 | >99 |
| NCCC(=S)Oc1ccccc1 | NCC=C(S)Oc1ccccc1 | 47 | 45 | <1 |
| Nc1ccc(CC(=S)CCO)cc1 | Nc1ccc(CC(S)=CCO)cc1 | 5 | 2 | 33 |
| Nc1ccc(CC(=S)CCO)cc1 | Nc1ccc(C=C(S)CCO)cc1 | -1 | -2 | 66 |
| O=C(O)C(=S)CCCl | O=C(O)C(S)=CCCl | -11 | -14 | >99 |
| O=C(O)C(=S)Cc1ccc(Cl)cc1 | O=C(O)C(S)=Cc1ccc(Cl)cc1 | -24 | -24 | >99 |
| O=C(O)CC(=S)CBr | O=C(O)CC(S)=CBr | 4 | 4 | 16 |
| O=C(O)CC(=S)CBr | O=C(O)C=C(S)CBr | -15 | -13 | >99 |
| O=C(O)CC(=S)CBr | OC(O)=CC(S)=CBr | 87 | 88 | <1 |
| O=C(O)CC(=S)CBr | OC(O)=CC(=S)CBr | 15 | 19 | <1 |
| O=C(O)CC(=S)CC1CCC1 | O=C(O)CC(S)=CC1CCC1 | -3 | -3 | 79 |
| O=C(O)CC(=S)CC1CCC1 | O=C(O)C=C(S)CC1CCC1 | -20 | -18 | >99 |
| O=C(O)CC(=S)CC1CCC1 | OC(O)=CC(S)=CC1CCC1 | 77 | 78 | <1 |
| O=C(O)CC(=S)CC1CCC1 | OC(O)=CC(=S)CC1CCC1 | 7 | 13 | <1 |
| O=CC(=S)Cc1ccc(Cl)cc1 | O=CC(S)=Cc1ccc(Cl)cc1 | -33 | -31 | >99 |
| O=CC(=S)Cc1ccccc1 | O=CC(S)=Cc1ccccc1 | -33 | -31 | >99 |
| O=[N+]([O-])CC(=S)S | [O-][N+](O)=C=C(S)S | 177 | 170 | <1 |
| O=[N+]([O-])CC(=S)S | [O-][N+](O)=CC(=S)S | 19 | 21 | <1 |
| O=[N+]([O-])CC(=S)S | O=[N+]([O-])C=C(S)S | 10 | 9 | 2 |
| O=[N+]([O-])c1ccc(C(=S)CCl)cc1 | O=[N+]([O-])c1ccc(C(S)=CCl)cc1 | -1 | -3 | 75 |